Computed bond lengths and angles (gas phase, atoms numbered as in the SMILES, hydrogens last)

**CCO[C@H](C)[Si](C)(C)C(F)(F)C1(C#C[C@@H]2CC[C@H](OC)C2)CC1**

bond	length (Å)
C1-C2	1.510
C2-O3	1.416
O3-C4	1.430
C4-C5	1.524
C4-Si6	1.896
Si6-C7	1.861
Si6-C8	1.855
Si6-C9	1.939
C9-F10	1.383
C9-F11	1.382
C9-C12	1.513
C12-C13	1.442
C13#C14	1.209
C14-C15	1.459
C15-C16	1.536
C16-C17	1.524
C17-C18	1.533
C18-O19	1.421
O19-C20	1.409
C18-C21	1.536
C12-C22	1.510
C22-C23	1.497
C23-C12	1.515
C21-C15	1.550

angle	value (degrees)
C1-C2-O3	107.8
C2-O3-C4	114.1
O3-C4-C5	112.6
O3-C4-Si6	104.4
C5-C4-Si6	113.8
C4-Si6-C7	111.1
C4-Si6-C8	111.3
C4-Si6-C9	107.6
C7-Si6-C8	111.2
C7-Si6-C9	106.3
C8-Si6-C9	109.1
Si6-C9-F10	109.5
Si6-C9-F11	107.9
Si6-C9-C12	117.8

**FC(F)(F)Oc1ncnc(CN(c2cnon2)C(F)(F)F)n1**

bond	length (Å)
F1-C2	1.322
C2-F3	1.322
C2-F4	1.318
C2-O5	1.372
O5-C6	1.354
C6:N7	1.323
N7:C8	1.330
C8:N9	1.331
N9:C10	1.330
C10-C11	1.508
C11-N12	1.448
N12-C13	1.382
C13:C14	1.425
C14:N15	1.299
N15:O16	1.361
O16:N17	1.375
N12-C18	1.408
C18-F19	1.325
C18-F20	1.336
C18-F21	1.339
C10:N22	1.330
N22:C6	1.321
N17:C13	1.304

angle	value (degrees)
F1-C2-F3	109.0
F1-C2-F4	108.7
F1-C2-O5	112.4
F3-C2-F4	108.7
F3-C2-O5	112.1
F4-C2-O5	105.9
C2-O5-C6	120.0
O5-C6-N7	113.2
O5-C6-N22	119.5
N7-C6-N22	127.3
C6-N7-C8	113.1
N7-C8-N9	126.2
C8-N9-C10	114.0
N9-C10-C11	116.1

**CS[C@H]1C=CCC[C@H]1C(=O)O**

bond	length (Å)
C1-S2	1.805
S2-C3	1.834
C3-C4	1.498
C4=C5	1.335
C5-C6	1.500
C6-C7	1.524
C7-C8	1.523
C8-C9	1.510
C9=O10	1.206
C9-O11	1.345
C8-C3	1.534

angle	value (degrees)
C1-S2-C3	101.1
S2-C3-C4	108.6
S2-C3-C8	112.2
C4-C3-C8	110.6
C3-C4-C5	123.4
C4-C5-C6	123.4
C5-C6-C7	112.0
C6-C7-C8	109.5
C7-C8-C9	115.6
C7-C8-C3	110.5
C9-C8-C3	109.8
C8-C9-O10	124.0
C8-C9-O11	113.8
O10-C9-O11	122.2

**C=C[C@H](CC)C[C@@H](C)C=C**

bond	length (Å)
C1=C2	1.332
C2-C3	1.499
C3-C4	1.532
C4-C5	1.521
C3-C6	1.531
C6-C7	1.531
C7-C8	1.528
C7-C9	1.499
C9=C10	1.332

angle	value (degrees)
C1-C2-C3	125.2
C2-C3-C4	110.8
C2-C3-C6	110.6
C4-C3-C6	110.1
C3-C4-C5	113.5
C3-C6-C7	114.7
C6-C7-C8	110.1
C6-C7-C9	110.9
C8-C7-C9	110.2
C7-C9-C10	124.9